Calculated forces (eV/Å, ±0.009) and positions (Å), a distorted molecule. Atoms in the order of the SMILES, hydrogens last

O=[N+]([O-])c1ccc(-c2cc(CO)[nH]n2)cc1

Energy above the relaxed shape: 0.508 eV

atom Fx Fy Fz x y z
O1 -0.428 2.448 -0.377 0.848 -2.936 4.701
N2 0.383 -1.744 2.599 0.631 -1.687 4.599
O3 0.029 -1.052 -2.268 0.570 -0.939 5.615
C4 0.389 0.515 0.374 0.446 -1.152 3.267
C5 0.123 -1.355 0.147 0.206 0.232 3.149
C6 -0.180 0.335 -0.953 0.045 0.737 1.895
C7 -0.219 2.100 0.408 0.126 -0.099 0.751
C8 0.155 -0.705 -0.064 -0.062 0.506 -0.578
C9 0.144 -0.782 1.145 0.009 -0.144 -1.847
C10 -0.196 1.111 -2.641 -0.242 0.836 -2.737
C11 -2.050 -1.150 1.720 -0.277 0.851 -4.286
O12 0.681 -0.442 0.125 -1.339 1.713 -4.754
N13 -0.238 0.942 0.506 -0.436 1.991 -2.055
N14 -0.226 0.609 -0.613 -0.332 1.793 -0.708
C15 0.344 -2.736 -1.993 0.405 -1.413 0.933
C16 -0.748 1.515 -0.018 0.602 -1.995 2.180
H17 -0.036 0.255 0.290 0.146 0.822 4.036
H18 0.031 -0.015 -0.025 -0.163 1.788 1.752
H19 -0.060 0.337 -0.105 0.210 -1.193 -2.030
H20 0.156 0.986 0.072 -0.415 -0.213 -4.614
H21 0.838 0.528 -0.622 0.639 1.227 -4.649
H22 0.342 -0.038 -0.019 -2.187 1.348 -4.475
H23 0.475 -1.734 0.565 -0.702 2.937 -2.424
H24 0.000 1.018 1.451 0.457 -2.092 0.015
H25 0.293 -0.946 0.295 0.763 -3.029 2.273